## Conformers, computed (isolated molecules, atoms numbered as in the SMILES, hydrogens last, ±0.1 kcal/mol)

### CO[C@]1([C@H](O)c2cccc(C(F)F)c2)C[C@@H]2CCCO[C@@H]2N1

| conformer | shape | energy above the lowest (kcal/mol) |
| --- | --- | --- |
| 1 | C1-O2-C3-C4 -78°; O2-C3-C4-O5 -44°; C3-C4-O5-H27 31°; C3-C4-C6-C7 102°; C9-C10-C11-F12 -111°; C15 on C16 axial; N22 on C21 equatorial; hydrogen bond O5-H···O2 2.03 Å | 0.00 |
| 2 | C1-O2-C3-C4 -175°; O2-C3-C4-O5 -171°; C3-C4-O5-H27 -61°; C3-C4-C6-C7 162°; C9-C10-C11-F12 -23°; C15 on C16 axial; N22 on C21 equatorial | 2.14 |
| 3 | C1-O2-C3-C4 55°; O2-C3-C4-O5 -179°; C3-C4-O5-H27 -55°; C3-C4-C6-C7 161°; C9-C10-C11-F12 -17°; C15 on C16 axial; N22 on C21 equatorial | 2.92 |
| 4 | C1-O2-C3-C4 -172°; O2-C3-C4-O5 56°; C3-C4-O5-H27 -55°; C3-C4-C6-C7 -148°; C9-C10-C11-F12 140°; C15 on C16 axial; N22 on C21 equatorial | 2.94 |
| 5 | C1-O2-C3-C4 -172°; O2-C3-C4-O5 -171°; C3-C4-O5-H27 84°; C3-C4-C6-C7 -85°; C9-C10-C11-F12 -14°; C15 on C16 axial; N22 on C21 equatorial | 3.52 |

### Cc1ccc(/C=C\OC[S@](C)=O)cc1

| conformer | shape | energy above the lowest (kcal/mol) |
| --- | --- | --- |
| 1 | C4-C5-C6-C7 174°; C6-C7-O8-C9 -167°; C7-O8-C9-S10 72°; O8-C9-S10-C11 43° | 0.00 |
| 2 | C4-C5-C6-C7 -10°; C6-C7-O8-C9 -163°; C7-O8-C9-S10 73°; O8-C9-S10-C11 44° | 0.03 |
| 3 | C4-C5-C6-C7 -168°; C6-C7-O8-C9 157°; C7-O8-C9-S10 -73°; O8-C9-S10-C11 -59° | 0.20 |
| 4 | C4-C5-C6-C7 -169°; C6-C7-O8-C9 157°; C7-O8-C9-S10 -74°; O8-C9-S10-C11 -59° | 0.20 |
| 5 | C4-C5-C6-C7 -165°; C6-C7-O8-C9 154°; C7-O8-C9-S10 -73°; O8-C9-S10-C11 -59° | 0.22 |

### CSc1cc(CO)c(C(C)(C)C)o1

| conformer | shape | energy above the lowest (kcal/mol) |
| --- | --- | --- |
| 1 | C1-S2-C3-C4 -111°; C4-C5-C6-O7 -88°; C5-C6-O7-H20 -31°; C5-C8-C9-C10 130° | 0.00 |
| 2 | C1-S2-C3-C4 -112°; C4-C5-C6-O7 106°; C5-C6-O7-H20 -175°; C5-C8-C9-C10 -24° | 0.05 |
| 3 | C1-S2-C3-C4 -1°; C4-C5-C6-O7 -107°; C5-C6-O7-H20 46°; C5-C8-C9-C10 -103° | 0.23 |
| 4 | C1-S2-C3-C4 -177°; C4-C5-C6-O7 -105°; C5-C6-O7-H20 48°; C5-C8-C9-C10 135° | 1.03 |
| 5 | C1-S2-C3-C4 0°; C4-C5-C6-O7 90°; C5-C6-O7-H20 -40°; C5-C8-C9-C10 -68° | 1.40 |

### N[C@H](Cc1ccc(F)cc1)c1ccccc1

| conformer | shape | energy above the lowest (kcal/mol) |
| --- | --- | --- |
| 1 | H17-N1-C2-C3 -61°; N1-C2-C3-C4 62°; C2-C3-C4-C5 -96°; N1-C2-C11-C12 -142° | 0.00 |
| 2 | H17-N1-C2-C3 -61°; N1-C2-C3-C4 177°; C2-C3-C4-C5 -84°; N1-C2-C11-C12 -143° | 0.12 |
| 3 | H17-N1-C2-C3 178°; N1-C2-C3-C4 -62°; C2-C3-C4-C5 -87°; N1-C2-C11-C12 30° | 0.46 |
| 4 | H17-N1-C2-C3 58°; N1-C2-C3-C4 173°; C2-C3-C4-C5 92°; N1-C2-C11-C12 -135° | 0.98 |

### COCC[C@H](O)c1ccc(C#N)cc1

| conformer | shape | energy above the lowest (kcal/mol) |
| --- | --- | --- |
| 1 | C1-O2-C3-C4 -179°; O2-C3-C4-C5 61°; C3-C4-C5-O6 -69°; C4-C5-O6-H23 40°; C4-C5-C7-C8 -77°; hydrogen bond O6-H···O2 1.91 Å | 0.00 |
| 2 | C1-O2-C3-C4 175°; O2-C3-C4-C5 -58°; C3-C4-C5-O6 71°; C4-C5-O6-H23 -40°; C4-C5-C7-C8 112°; hydrogen bond O6-H···O2 1.92 Å | 0.13 |
| 3 | C1-O2-C3-C4 78°; O2-C3-C4-C5 60°; C3-C4-C5-O6 -65°; C4-C5-O6-H23 46°; C4-C5-C7-C8 -75°; hydrogen bond O6-H···O2 1.94 Å | 1.18 |
| 4 | C1-O2-C3-C4 -180°; O2-C3-C4-C5 56°; C3-C4-C5-O6 178°; C4-C5-O6-H23 174°; C4-C5-C7-C8 79° | 1.35 |
| 5 | C1-O2-C3-C4 -82°; O2-C3-C4-C5 -61°; C3-C4-C5-O6 64°; C4-C5-O6-H23 -39°; C4-C5-C7-C8 108°; hydrogen bond O6-H···O2 1.91 Å | 1.88 |

### CC(=O)O[C@H](CS)c1ccccc1

| conformer | shape | energy above the lowest (kcal/mol) |
| --- | --- | --- |
| 1 | C1-C2-O4-C5 -177°; C2-O4-C5-C6 -159°; O4-C5-C6-S7 65°; C5-C6-S7-H20 -63°; O4-C5-C8-C9 -128° | 0.00 |
| 2 | C1-C2-O4-C5 -178°; C2-O4-C5-C6 -83°; O4-C5-C6-S7 176°; C5-C6-S7-H20 63°; O4-C5-C8-C9 53° | 0.02 |
| 3 | C1-C2-O4-C5 179°; C2-O4-C5-C6 -77°; O4-C5-C6-S7 -57°; C5-C6-S7-H20 -64°; O4-C5-C8-C9 24° | 0.53 |
| 4 | C1-C2-O4-C5 175°; C2-O4-C5-C6 -108°; O4-C5-C6-S7 57°; C5-C6-S7-H20 57°; O4-C5-C8-C9 -144° | 0.82 |
| 5 | C1-C2-O4-C5 -179°; C2-O4-C5-C6 -81°; O4-C5-C6-S7 -60°; C5-C6-S7-H20 67°; O4-C5-C8-C9 -155° | 1.27 |